# Vibrations (computed, gas phase, harmonic)

## C[C@H](CN(C)C)O[N+](=O)[O-], C5H12N2O3

Vibrational wavenumbers, cm⁻¹: 51, 90, 107, 118, 172, 208, 246, 254, 275, 292, 358, 410, 422, 484, 528, 570, 707, 762, 866, 870, 914, 938, 968, 1071, 1080, 1091, 1119, 1134, 1175, 1191, 1250, 1311, 1316, 1316, 1351, 1387, 1420, 1429, 1447, 1469, 1488, 1495, 1497, 1504, 1510, 1511, 1517, 1704, 2927, 2942, 2947, 3052, 3074, 3083, 3092, 3120, 3130, 3136, 3141, 3146
Zero-point energy: 116.1 kcal/mol
Entropy at 298.15 K (vibrations below 60 cm^-1 counted as 60): 430.6 J/(mol K)
Rotational constants (GHz): 1.528, 1.120, 0.836

## C[C@H](CN(C)C)[N+](=O)[O-], C5H12N2O2

Vibrational wavenumbers, cm⁻¹: 30, 66, 82, 167, 218, 234, 250, 273, 307, 346, 399, 409, 487, 553, 647, 742, 865, 876, 948, 954, 1070, 1076, 1088, 1118, 1132, 1159, 1190, 1250, 1307, 1316, 1347, 1352, 1399, 1417, 1434, 1447, 1469, 1490, 1496, 1498, 1505, 1512, 1512, 1517, 1618, 2929, 2939, 2946, 3054, 3084, 3090, 3093, 3129, 3133, 3136, 3137, 3151
Zero-point energy: 113.5 kcal/mol
Entropy at 298.15 K (vibrations below 60 cm^-1 counted as 60): 416.4 J/(mol K)
Rotational constants (GHz): 2.338, 1.103, 1.027

## C[C@H](CN)CCc1ccccc1, C11H17N

Vibrational wavenumbers, cm⁻¹: 26, 46, 57, 110, 154, 181, 224, 236, 252, 328, 363, 409, 411, 440, 483, 504, 580, 629, 711, 757, 773, 804, 843, 859, 905, 912, 931, 937, 984, 987, 1004, 1012, 1020, 1050, 1056, 1089, 1104, 1136, 1158, 1172, 1193, 1198, 1220, 1233, 1278, 1315, 1330, 1344, 1355, 1369, 1388, 1398, 1412, 1429, 1484, 1486, 1495, 1503, 1515, 1519, 1533, 1632, 1654, 1658, 2977, 3004, 3013, 3028, 3041, 3049, 3059, 3090, 3102, 3133, 3165, 3170, 3184, 3194, 3206, 3501, 3588
Zero-point energy: 163.1 kcal/mol
Entropy at 298.15 K (vibrations below 60 cm^-1 counted as 60): 459.9 J/(mol K)
Rotational constants (GHz): 1.558, 0.487, 0.470

## C[C@H](CO)CC(C)(C)C, C8H18O

Vibrational wavenumbers, cm⁻¹: 46, 78, 144, 189, 209, 227, 236, 247, 264, 289, 312, 344, 362, 382, 406, 444, 492, 510, 757, 861, 882, 917, 948, 950, 959, 965, 986, 1036, 1044, 1079, 1112, 1135, 1150, 1231, 1234, 1265, 1272, 1294, 1317, 1344, 1365, 1399, 1400, 1406, 1415, 1430, 1454, 1482, 1486, 1490, 1493, 1506, 1508, 1514, 1516, 1523, 1526, 2989, 3006, 3020, 3022, 3028, 3030, 3032, 3051, 3066, 3094, 3098, 3098, 3099, 3102, 3104, 3113, 3130, 3862
Zero-point energy: 156.9 kcal/mol
Entropy at 298.15 K (vibrations below 60 cm^-1 counted as 60): 434.8 J/(mol K)
Rotational constants (GHz): 2.146, 1.043, 0.850

## C[C@H](CO)CC(N)=O, C5H11NO2

Vibrational wavenumbers, cm⁻¹: 51, 118, 174, 200, 216, 234, 241, 327, 433, 446, 497, 543, 621, 642, 734, 833, 879, 898, 955, 961, 1060, 1092, 1108, 1139, 1179, 1210, 1257, 1320, 1341, 1365, 1412, 1416, 1430, 1450, 1494, 1505, 1509, 1513, 1630, 1742, 3011, 3029, 3043, 3055, 3085, 3104, 3109, 3120, 3609, 3720, 3753
Zero-point energy: 104.1 kcal/mol
Entropy at 298.15 K (vibrations below 60 cm^-1 counted as 60): 388.5 J/(mol K)
Rotational constants (GHz): 2.539, 1.802, 1.246

## C[C@H](CO)P(=O)(O)O, C3H9O4P

Vibrational wavenumbers, cm⁻¹: 60, 153, 178, 199, 223, 244, 263, 269, 310, 380, 395, 438, 507, 520, 593, 690, 893, 919, 950, 970, 1029, 1049, 1071, 1103, 1122, 1161, 1250, 1272, 1312, 1322, 1345, 1414, 1451, 1506, 1515, 1526, 3029, 3044, 3058, 3084, 3119, 3135, 3664, 3850, 3863
Zero-point energy: 85.0 kcal/mol
Entropy at 298.15 K (vibrations below 60 cm^-1 counted as 60): 398.7 J/(mol K)
Rotational constants (GHz): 2.253, 1.606, 1.217